Calculated enthalpies of isomers (gas phase, 298.15 K):

**C5H3F3N2O5 (±0.011 eV)**

isomer	enthalpy above the lowest of these (eV)
O=C1NC(=O)[C@H]([N+](=O)[O-])[C@H]1OC(F)(F)F	0.000
O=C1NC(=O)[C@@H](OC(F)(F)F)[C@H]1[N+](=O)[O-]	0.093

**C6H10O2 (±0.008 eV)**

isomer	enthalpy above the lowest of these (eV)
CO[C@H]1CC[C@@H]1C=O	0.000
CO[C@H]1CC[C@H]1C=O	0.029

**C3H4F3NO4 (±0.02 eV)**

isomer	enthalpy above the lowest of these (eV)
O=C(O)N(CO)OC(F)(F)F	0.000
O=[N+]([O-])C[C@H](O)OC(F)(F)F	1.647
CON(OC(F)(F)F)C(=O)O	1.817
C[C@H](O[N+](=O)[O-])OC(F)(F)F	2.778
O=[N+]([O-])OCCOC(F)(F)F	3.040

**C17H26N2O2S2 (±0.014 eV)**

isomer	enthalpy above the lowest of these (eV)
O=S(=O)(c1ccn[nH]1)[C@H]1CC[C@@H]2CCC[C@]23SCCCCC[C@H]13	0.000
O=S(=O)(c1ccn[nH]1)[C@H]1CC[C@H]2CCC[C@]23SCCCCC[C@H]13	0.026
O=S(=O)(c1ccn[nH]1)[C@H]1CC[C@H]2CCC[C@@]23SCCCCC[C@@H]13	0.265
O=S(=O)(c1ccn[nH]1)[C@H]1CC[C@@H]2CCC[C@]23SCCCCC[C@@H]13	0.482